Computed vibrations (gas phase, harmonic)

CN[C@@]1(OC(F)(F)F)[C@@H](C(C)=O)CNC[C@H](NN)[C@@H]1F, C10H18F4N4O2:

Vibrational wavenumbers, cm⁻¹: 34, 55, 64, 69, 82, 91, 119, 131, 142, 156, 164, 171, 193, 201, 224, 234, 249, 267, 285, 290, 310, 342, 347, 388, 412, 447, 466, 484, 500, 523, 558, 592, 628, 642, 672, 686, 703, 712, 763, 781, 832, 838, 900, 913, 958, 964, 974, 977, 996, 1030, 1035, 1088, 1090, 1098, 1125, 1158, 1159, 1171, 1187, 1190, 1199, 1207, 1236, 1250, 1257, 1283, 1288, 1309, 1317, 1321, 1331, 1352, 1379, 1392, 1394, 1413, 1429, 1430, 1470, 1471, 1481, 1494, 1508, 1509, 1512, 1526, 1529, 1556, 1678, 1762, 3003, 3017, 3026, 3040, 3041, 3075, 3092, 3105, 3111, 3118, 3120, 3138, 3166, 3451, 3473, 3542, 3570, 3582
Zero-point energy: 806 kJ/mol
Entropy at 298.15 K (vibrations below 60 cm^-1 counted as 60): 616.6 J/(mol K)
Rotational constants (GHz): 0.455, 0.293, 0.243

CN[C@@]1(OC(F)(F)F)CS[C@@]2(Cl)C[C@@H](C)[C@H](F)C[C@@H]12, C11H16ClF4NOS:

Vibrational wavenumbers, cm⁻¹: 46, 48, 59, 71, 91, 112, 127, 151, 179, 190, 212, 224, 236, 240, 266, 305, 316, 334, 362, 367, 381, 396, 416, 448, 460, 505, 534, 541, 584, 607, 640, 663, 674, 712, 756, 768, 782, 794, 835, 880, 900, 927, 935, 959, 972, 996, 1037, 1047, 1066, 1104, 1126, 1133, 1138, 1149, 1161, 1173, 1174, 1201, 1208, 1222, 1236, 1248, 1262, 1304, 1310, 1316, 1326, 1332, 1356, 1368, 1392, 1397, 1417, 1422, 1466, 1480, 1500, 1501, 1504, 1508, 1509, 1515, 1541, 3031, 3032, 3040, 3049, 3052, 3064, 3086, 3089, 3105, 3107, 3111, 3122, 3133, 3139, 3146, 3564
Zero-point energy: 718 kJ/mol
Entropy at 298.15 K (vibrations below 60 cm^-1 counted as 60): 580.1 J/(mol K)
Rotational constants (GHz): 0.532, 0.238, 0.205

CN[C@@]1(OC(F)(F)F)CS[C@@]2(Cl)C[C@@H](C)[C@H](F)C[C@H]12, C11H16ClF4NOS:

Vibrational wavenumbers, cm⁻¹: 44, 48, 71, 84, 103, 114, 139, 156, 195, 216, 217, 228, 249, 258, 273, 289, 308, 326, 338, 350, 362, 386, 411, 460, 499, 506, 523, 538, 558, 601, 621, 628, 670, 710, 733, 766, 790, 794, 831, 866, 913, 927, 959, 969, 998, 999, 1061, 1067, 1081, 1100, 1111, 1129, 1157, 1160, 1169, 1174, 1180, 1185, 1225, 1230, 1254, 1262, 1280, 1293, 1315, 1320, 1326, 1337, 1364, 1370, 1390, 1406, 1416, 1423, 1466, 1468, 1484, 1498, 1504, 1507, 1513, 1516, 1541, 3007, 3020, 3028, 3034, 3039, 3062, 3083, 3098, 3099, 3100, 3108, 3135, 3135, 3139, 3165, 3575
Zero-point energy: 719 kJ/mol
Entropy at 298.15 K (vibrations below 60 cm^-1 counted as 60): 574.6 J/(mol K)
Rotational constants (GHz): 0.491, 0.231, 0.211

CN[C@@]1(OC(F)(F)F)CS[C@]2(Cl)C[C@@H](C)[C@@H](F)C[C@H]21, C11H16ClF4NOS:

Vibrational wavenumbers, cm⁻¹: 36, 57, 71, 95, 115, 131, 148, 156, 164, 202, 226, 231, 236, 243, 270, 281, 297, 316, 355, 360, 372, 392, 445, 456, 480, 525, 529, 549, 572, 590, 626, 642, 686, 713, 730, 761, 773, 781, 814, 856, 902, 931, 932, 964, 971, 1025, 1033, 1056, 1073, 1090, 1110, 1130, 1142, 1155, 1159, 1165, 1182, 1204, 1220, 1234, 1238, 1276, 1278, 1295, 1309, 1316, 1356, 1368, 1370, 1386, 1398, 1404, 1415, 1430, 1462, 1473, 1482, 1499, 1504, 1509, 1511, 1515, 1543, 3029, 3031, 3033, 3047, 3056, 3062, 3072, 3092, 3102, 3108, 3117, 3130, 3142, 3152, 3164, 3580
Zero-point energy: 719 kJ/mol
Entropy at 298.15 K (vibrations below 60 cm^-1 counted as 60): 572.6 J/(mol K)
Rotational constants (GHz): 0.441, 0.268, 0.215

CN[C@@]1(OC(F)(F)F)OC[C@@H]1S(=O)(=O)Nc1nnns1, C6H8F3N5O4S2:

Vibrational wavenumbers, cm⁻¹: 30, 34, 48, 52, 65, 77, 111, 128, 134, 178, 183, 210, 222, 242, 281, 288, 323, 342, 351, 362, 393, 474, 501, 535, 556, 570, 575, 606, 615, 630, 657, 665, 697, 700, 724, 730, 758, 781, 869, 893, 935, 946, 976, 1005, 1036, 1075, 1083, 1092, 1121, 1158, 1176, 1185, 1192, 1218, 1240, 1257, 1280, 1287, 1295, 1324, 1349, 1354, 1386, 1444, 1465, 1500, 1502, 1512, 1529, 1543, 2994, 3092, 3110, 3127, 3156, 3167, 3524, 3557
Zero-point energy: 477 kJ/mol
Entropy at 298.15 K (vibrations below 60 cm^-1 counted as 60): 587.2 J/(mol K)
Rotational constants (GHz): 0.489, 0.231, 0.207

CN[C@@]1(OC)[C@@H]([Si](C)(C)C)CO[C@@]1(S)NN, C9H23N3O2SSi:

Vibrational wavenumbers, cm⁻¹: 41, 55, 94, 104, 116, 130, 146, 158, 165, 169, 172, 178, 179, 187, 193, 200, 206, 215, 235, 249, 249, 289, 302, 317, 324, 369, 388, 400, 425, 458, 563, 592, 636, 642, 676, 685, 703, 705, 747, 764, 793, 798, 831, 862, 864, 883, 892, 940, 961, 988, 1005, 1025, 1042, 1064, 1087, 1113, 1147, 1164, 1173, 1184, 1187, 1202, 1214, 1235, 1248, 1272, 1283, 1289, 1295, 1328, 1335, 1396, 1458, 1460, 1462, 1466, 1469, 1472, 1476, 1481, 1483, 1489, 1498, 1513, 1516, 1522, 1534, 1697, 2730, 3005, 3014, 3023, 3023, 3025, 3026, 3044, 3093, 3095, 3104, 3105, 3106, 3107, 3108, 3122, 3123, 3142, 3144, 3438, 3551, 3563, 3570
Zero-point energy: 866 kJ/mol
Entropy at 298.15 K (vibrations below 60 cm^-1 counted as 60): 616.2 J/(mol K)
Rotational constants (GHz): 0.626, 0.351, 0.301